## Calculated vibrations of CC(=O)c1cccc(S(=O)(=O)NCC#N)c1, C10H10N2O3S (gas phase, harmonic)

Vibrational wavenumbers, cm⁻¹: 30, 40, 47, 69, 118, 123, 161, 196, 205, 234, 242, 292, 309, 347, 355, 378, 421, 424, 446, 488, 504, 550, 599, 603, 618, 630, 696, 701, 798, 822, 841, 904, 928, 967, 972, 1004, 1015, 1018, 1052, 1102, 1109, 1132, 1135, 1183, 1204, 1281, 1289, 1320, 1344, 1378, 1399, 1407, 1449, 1466, 1470, 1482, 1489, 1512, 1624, 1643, 1752, 2291, 3042, 3088, 3114, 3140, 3167, 3197, 3210, 3217, 3219, 3592
Zero-point energy: 506.0 kJ/mol
Entropy at 298.15 K (vibrations below 60 cm^-1 counted as 60): 519.2 J/(mol K)
Rotational constants (GHz): 0.749, 0.374, 0.301